# Heats of reaction, calculated (isolated molecules, 298.15 K, from a machine-learned potential, ±0.03 eV)

{"reaction": "NCCOc1cccc(Cl)c1 + ClCl ⇌ NCCOc1cccc(Cl)c1Cl + Cl", "reaction_enthalpy_ev": -1.122}
{"reaction": "NCCOc1cccc(Cl)c1 + ClCl ⇌ NCC(Cl)Oc1cccc(Cl)c1 + Cl", "reaction_enthalpy_ev": -1.404}
{"reaction": "NCCOc1cccc(S)c1 + ClCl ⇌ NCC(Cl)Oc1cccc(S)c1 + Cl", "reaction_enthalpy_ev": -1.417}
{"reaction": "NCCOc1cccc(S)c1 + O[N+](=O)[O-] ⇌ NCCOc1cccc(S)c1[N+](=O)[O-] + O", "reaction_enthalpy_ev": -1.086}
{"reaction": "NCOc1cccc(-c2ccccc2)c1 + ClCl ⇌ NCOc1cccc(-c2ccccc2Cl)c1 + Cl", "reaction_enthalpy_ev": -1.194}
{"reaction": "NCOc1cccc(-c2ccccc2)c1 + O[N+](=O)[O-] ⇌ NCOc1cc(-c2ccccc2)ccc1[N+](=O)[O-] + O", "reaction_enthalpy_ev": -1.108}
{"reaction": "NCOc1cccc(C(N)=O)c1 + ClCl ⇌ NCOc1cc(C(N)=O)ccc1Cl + Cl", "reaction_enthalpy_ev": -1.200}
{"reaction": "NCOc1cccc(C(N)=O)c1 + O ⇌ N + NCOc1cccc(C(=O)O)c1", "reaction_enthalpy_ev": 0.014}
{"reaction": "NCOc1cccc(C2CC2)c1 + ClCl ⇌ NCOc1cc(Cl)cc(C2CC2)c1 + Cl", "reaction_enthalpy_ev": -1.338}
{"reaction": "NCOc1cccc(C2CC2)c1 + ClCl ⇌ NCOc1cccc(C2CC2Cl)c1 + Cl", "reaction_enthalpy_ev": -1.241}
{"reaction": "NCOc1cccc(Cl)c1 + ClCl ⇌ NCOc1cc(Cl)cc(Cl)c1 + Cl", "reaction_enthalpy_ev": -1.245}
{"reaction": "NCOc1cccc(Cl)c1 + O[N+](=O)[O-] ⇌ NCOc1cccc(Cl)c1[N+](=O)[O-] + O", "reaction_enthalpy_ev": -0.945}
{"reaction": "NCOc1cccc(N)c1 + ClCl ⇌ Nc1cccc(OC(N)Cl)c1 + Cl", "reaction_enthalpy_ev": -1.394}
{"reaction": "NCOc1cccc(N)c1 + ClCl ⇌ NCOc1ccc(Cl)c(N)c1 + Cl", "reaction_enthalpy_ev": -1.310}
{"reaction": "NCOc1cccc(O)c1 + O[N+](=O)[O-] ⇌ NCOc1cccc(O)c1[N+](=O)[O-] + O", "reaction_enthalpy_ev": -1.177}
{"reaction": "NCOc1cccc(O)c1 + ClCl ⇌ NCOc1ccc(Cl)c(O)c1 + Cl", "reaction_enthalpy_ev": -1.321}
{"reaction": "NCOc1cccc(S)c1 + ClCl ⇌ NC(Cl)Oc1cccc(S)c1 + Cl", "reaction_enthalpy_ev": -1.379}
{"reaction": "NCOc1cccc(S)c1 + ClCl ⇌ NCOc1ccc(Cl)c(S)c1 + Cl", "reaction_enthalpy_ev": -1.262}
{"reaction": "NCOc1cccc([N+](=O)[O-])c1 + ClCl ⇌ NCOc1cc([N+](=O)[O-])ccc1Cl + Cl", "reaction_enthalpy_ev": -1.183}
{"reaction": "NCOc1cccc([N+](=O)[O-])c1 + O[N+](=O)[O-] ⇌ NCOc1ccc([N+](=O)[O-])c([N+](=O)[O-])c1 + O", "reaction_enthalpy_ev": -0.856}
{"reaction": "NCc1cccc(OCC(=O)O)c1 + O[N+](=O)[O-] ⇌ NCc1cc(OCC(=O)O)cc([N+](=O)[O-])c1 + O", "reaction_enthalpy_ev": -1.326}
{"reaction": "NCc1cccc(OCC(=O)O)c1 + O[N+](=O)[O-] ⇌ NCc1cccc(OCC(=O)O)c1[N+](=O)[O-] + O", "reaction_enthalpy_ev": -1.081}
{"reaction": "NCc1cccc(OCC(N)=O)c1 + ClCl ⇌ NCc1cc(Cl)cc(OCC(N)=O)c1 + Cl", "reaction_enthalpy_ev": -1.273}
{"reaction": "NCc1cccc(OCC(N)=O)c1 + O[N+](=O)[O-] ⇌ NCc1cccc(OCC(N)=O)c1[N+](=O)[O-] + O", "reaction_enthalpy_ev": -1.140}